# Conformers of C[S@](=O)[C@H]1N[C@H]1CCl (calculated, gas phase, atoms numbered as in the SMILES, hydrogens last, machine-learned potential, ±0.4 kJ/mol)

| conformer | shape | ΔE (kJ/mol) |
| --- | --- | --- |
| 1 | C1-S2-C4-N5 92°; N5-C6-C7-Cl8 154°; hydrogen bond N5-H···O3 2.19 Å | 0.00 |
| 2 | C1-S2-C4-N5 90°; N5-C6-C7-Cl8 -80°; hydrogen bond N5-H···O3 2.24 Å | 2.96 |
| 3 | C1-S2-C4-N5 -164°; N5-C6-C7-Cl8 156° | 7.49 |
| 4 | C1-S2-C4-N5 -158°; N5-C6-C7-Cl8 -87° | 13.71 |